## Computed bond lengths and angles of NN[C@@H]1C[C@@H]2[C@H](Cl)CC[C@@H]2S1 (gas phase, atoms numbered as in the SMILES, hydrogens last)

| bond | length (Å) |
| --- | --- |
| N1-N2 | 1.421 |
| N2-C3 | 1.440 |
| C3-C4 | 1.517 |
| C4-C5 | 1.523 |
| C5-C6 | 1.531 |
| C6-Cl7 | 1.786 |
| C6-C8 | 1.519 |
| C8-C9 | 1.528 |
| C9-C10 | 1.546 |
| C10-S11 | 1.817 |
| S11-C3 | 1.853 |
| C10-C5 | 1.559 |
| N1-H12 | 1.010 |
| N1-H13 | 1.018 |
| N2-H14 | 1.009 |
| C3-H15 | 1.090 |
| C4-H16 | 1.089 |
| C4-H17 | 1.091 |
| C5-H18 | 1.090 |
| C6-H19 | 1.089 |
| C8-H20 | 1.090 |
| C8-H21 | 1.087 |
| C9-H22 | 1.091 |
| C9-H23 | 1.087 |
| C10-H24 | 1.087 |

| angle | value (degrees) |
| --- | --- |
| N1-N2-C3 | 116.6 |
| N2-C3-C4 | 113.4 |
| N2-C3-S11 | 114.1 |
| C4-C3-S11 | 103.9 |
| C3-C4-C5 | 108.4 |
| C4-C5-C6 | 113.9 |
| C4-C5-C10 | 109.3 |
| C6-C5-C10 | 102.5 |
| C5-C6-Cl7 | 113.8 |
| C5-C6-C8 | 104.6 |
| Cl7-C6-C8 | 113.5 |
| C6-C8-C9 | 101.6 |
| C8-C9-C10 | 105.0 |
| C9-C10-S11 | 113.8 |